Geometry (calculated, isolated molecules, Å, at the energy minimum):

16
C5H8O3
O 0.1884 2.6435 0.2452
H -1.9261 -0.4303 0.9766
O -0.6951 1.0916 1.5870
C -0.2335 1.3955 0.5102
H 1.6956 -0.6367 -1.4134
H 0.6944 -2.5165 -0.0598
H 0.3762 -1.3711 1.2643
C 0.4415 -1.4884 0.1845
H 0.0431 3.1575 1.0501
C -0.0262 0.4697 -0.6431
H -0.9410 -1.2997 -1.4847
C 1.2816 -0.3581 -0.4476
H 2.0614 0.0939 0.1593
O -2.0366 -0.8975 0.1407
H -0.1269 1.0182 -1.5753
C -0.7969 -0.8716 -0.4940

Structure: O=C(O)[C@H]1CC[C@H]1O

16
C5H8O3
H -2.1833 -1.2870 2.4033
H 2.3960 0.8053 1.1085
C 0.9031 0.6896 -0.1101
O 2.2702 0.5781 0.1847
H 0.4790 1.6066 0.3054
O -1.7484 -1.3919 1.5475
H -1.0846 -1.0579 -1.7072
H 0.5218 -1.4313 0.1425
C -0.0258 -0.4905 0.2085
O -0.5990 0.3396 2.3845
C -0.7510 -0.2016 -1.1306
C 0.5333 0.5309 -1.5866
H -1.5825 0.4864 -0.9890
C -0.7906 -0.4446 1.4895
H 0.4357 1.4297 -2.1883
H 1.2261 -0.1613 -2.0625

Structure: O=C(O)[C@H]1CC[C@@H]1O

46
C19H23N3O
H 2.9012 0.9697 -5.9309
H 1.8193 -2.1544 -2.2231
H -4.1903 1.6861 2.2729
C 1.1452 -0.2518 3.1778
C 3.3024 -0.9316 -5.0375
C -2.3263 1.5615 3.3148
C 2.9931 -1.8093 -3.9752
N -0.0826 0.0528 0.2011
C 0.4600 0.2466 -2.1304
H 0.1643 -2.4026 0.9702
H 4.0322 -1.2239 -5.7789
C 1.0631 1.9140 -4.2096
N 0.1605 -1.7850 1.7726
C 1.4114 -0.2169 -3.0849
C -2.0493 -0.8827 1.3146
H 0.0923 1.3694 2.1803
H -2.7800 1.9541 4.2270
H 2.1049 -0.9930 1.3763
H 0.2107 1.0133 0.2173
H 1.2955 2.5882 -5.0273
N 0.1761 2.3274 -3.3374
H -1.9110 2.4255 2.7851
C 0.0357 -0.6069 -0.9744
H 0.9240 -0.6821 4.1547
H -2.4677 1.0928 0.5416
H -3.9132 0.1445 3.0554
C 2.0693 -1.4703 -3.0185
C -0.1423 0.3907 2.6099
C -0.5638 -0.5690 1.4627
C 1.7231 0.6605 -4.1501
C -2.9640 0.3290 1.1486
H -1.5659 -0.3319 4.0566
H -0.6472 1.0705 4.5473
C -0.1085 1.4854 -2.3095
H -3.8458 0.0243 0.5829
C 1.4884 -1.3706 2.2026
C -1.1804 0.6281 3.7023
C -3.4266 0.9308 2.4705
H 3.4904 -2.7675 -3.9184
H -0.8617 1.8420 -1.6177
C 2.6764 0.2840 -5.1247
H 1.9498 0.4710 3.3013
H -2.3538 -1.4670 2.1834
H 2.0161 -2.1985 2.6718
H -2.1359 -1.5415 0.4496
O -0.1891 -1.8056 -1.1022

Structure: O=C(N[C@]12CCCCC[C@H]1CCN2)c1cncc2ccccc12